Bonds broken and formed (calculated, gas phase, 298.15 K, bond dissociation enthalpies in kJ/mol, ±1.9 kJ/mol):

NNC(F)C(=O)O + water, O -> O=C(O)C(F)NO + ammonia, N
Broken: N-N in NNC(F)C(=O)O 290.1, O-H in water, O 496.4
Formed: N-O in O=C(O)C(F)NO 268.4, N-H in ammonia, N 448.6
ΔH = 786.5 - 717.0 = 69.5 kJ/mol